Calculated enthalpies of isomers (isolated molecules, 298.15 K):

C15H18N4O (±1.3 kJ/mol):

| isomer | relative enthalpy (kJ/mol) |
| --- | --- |
| OCCc1c(/N=C\c2c[nH]nn2)ccc2c1CCCC2 | 12 |
| OCCc1c(/N=C/c2c[nH]nn2)ccc2c1CCCC2 | 0 |

C9H13BN2O8S (±1.3 kJ/mol):

| isomer | relative enthalpy (kJ/mol) |
| --- | --- |
| O=CN[C@@H]1CS[C@H](B(O)O)C[C@@H]1C(=O)C(=O)OC[N+](=O)[O-] | 4 |
| O=CN[C@@H]1CS[C@H](B(O)O)C[C@H]1C(=O)C(=O)OC[N+](=O)[O-] | 37 |
| O=CN[C@@H]1CS[C@@H](B(O)O)C[C@H]1C(=O)C(=O)OC[N+](=O)[O-] | 27 |
| O=CN[C@@H]1CS[C@@H](B(O)O)C[C@@H]1C(=O)C(=O)OC[N+](=O)[O-] | 0 |

C6H8O2 (±0.8 kJ/mol):

| isomer | relative enthalpy (kJ/mol) |
| --- | --- |
| C=C[C@@H](C=O)/C=C/O | 7 |
| C=C[C@@H](C=O)/C=C\O | 0 |

C4H4FNO2 (±1.5 kJ/mol):

| isomer | relative enthalpy (kJ/mol) |
| --- | --- |
| NC(=O)C(=C=O)CF | 0 |
| O=[N+]([O-])CC=C=CF | 425 |
| N#CCC(=O)[C@@H](O)F | 15 |
| O=[N+]([O-])C=C=CCF | 420 |
| O=[N+]([O-])C1=C[C@@H](F)C1 | 389 |
| O=[N+]([O-])[C@@H]1C=C1CF | 461 |
| O=C(O)/N=C/C=C/F | 21 |
| O=[N+]([O-])[C@@H]1C=C(F)C1 | 372 |